# Tautomers (calculated, gas phase, 298.15 K, machine-learned potential, ±0.4 kcal/mol)

tautomer A: tautomer B, ΔH (A to B) (kcal/mol), ΔG (A to B) (kcal/mol)
C=CC(N=CC)S(C)(=O)=O: C=CNC(C=C)S(C)(=O)=O, 6.7, 7.7
C=CC(N=CC)S(C)=O: C=CNC(C=C)S(C)=O, 6.4, 7.0
C=CC(N=CC)[N+](=O)[O-]: C=CNC(C=C)[N+](=O)[O-], 1.3, 2.1
C=CNC(C=C)=[N+]([O-])O: C=CNC(C=C)[N+](=O)[O-], -7.3, -7.1
C=CC(N=CC)=[N+]([O-])O: C=CNC(C=C)[N+](=O)[O-], -2.7, -2.2
C=CC(N=CC)c1ccc(C)cc1: C=CNC(C=C)c1ccc(C)cc1, 4.7, 5.2
C=CC(N=CC)c1ccc([N+](=O)[O-])cc1: C=CNC(C=C)c1ccc([N+](=O)[O-])cc1, 4.8, 5.5
C=CC(N=CC)c1ccccc1: C=CNC(C=C)c1ccccc1, 4.7, 5.2